Calculated conformers (gas phase, atoms numbered as in the SMILES, hydrogens last, ±0.004 eV)

**C=C[C@@H](C#N)O/C=C/C1CC1**

| conformer | shape | energy above the lowest (eV) |
| --- | --- | --- |
| 1 | C1-C2-C3-C4 3°; C2-C3-O6-C7 165°; C3-O6-C7-C8 4°; C7-C8-C9-C10 -102° | 0.000 |
| 2 | C1-C2-C3-C4 115°; C2-C3-O6-C7 168°; C3-O6-C7-C8 2°; C7-C8-C9-C10 31° | 0.026 |
| 3 | C1-C2-C3-C4 1°; C2-C3-O6-C7 -65°; C3-O6-C7-C8 -178°; C7-C8-C9-C10 28° | 0.058 |
| 4 | C1-C2-C3-C4 5°; C2-C3-O6-C7 168°; C3-O6-C7-C8 179°; C7-C8-C9-C10 28° | 0.065 |
| 5 | C1-C2-C3-C4 6°; C2-C3-O6-C7 82°; C3-O6-C7-C8 -2°; C7-C8-C9-C10 -100° | 0.079 |

**C=C[C@@H](C#N)O/C=C\C1CC1**

| conformer | shape | energy above the lowest (eV) |
| --- | --- | --- |
| 1 | C1-C2-C3-C4 3°; C2-C3-O6-C7 167°; C3-O6-C7-C8 -173°; C7-C8-C9-C10 -145° | 0.000 |
| 2 | C1-C2-C3-C4 5°; C2-C3-O6-C7 166°; C3-O6-C7-C8 152°; C7-C8-C9-C10 -49° | 0.065 |
| 3 | C1-C2-C3-C4 2°; C2-C3-O6-C7 -64°; C3-O6-C7-C8 -165°; C7-C8-C9-C10 49° | 0.070 |
| 4 | C1-C2-C3-C4 -124°; C2-C3-O6-C7 167°; C3-O6-C7-C8 150°; C7-C8-C9-C10 35° | 0.080 |
| 5 | C1-C2-C3-C4 117°; C2-C3-O6-C7 168°; C3-O6-C7-C8 148°; C7-C8-C9-C10 -40° | 0.089 |

**C=C[C@@H](C#N)O/C=C/CC#N**

| conformer | shape | energy above the lowest (eV) |
| --- | --- | --- |
| 1 | C1-C2-C3-C4 116°; C2-C3-O6-C7 169°; C3-O6-C7-C8 3°; C7-C8-C9-C10 2° | 0.000 |
| 2 | C1-C2-C3-C4 116°; C2-C3-O6-C7 168°; C3-O6-C7-C8 3°; C7-C8-C9-C10 117° | 0.011 |
| 3 | C1-C2-C3-C4 -1°; C2-C3-O6-C7 -63°; C3-O6-C7-C8 -160°; C7-C8-C9-C10 1° | 0.014 |
| 4 | C1-C2-C3-C4 2°; C2-C3-O6-C7 163°; C3-O6-C7-C8 151°; C7-C8-C9-C10 -1° | 0.025 |
| 5 | C1-C2-C3-C4 13°; C2-C3-O6-C7 -66°; C3-O6-C7-C8 -3°; C7-C8-C9-C10 -3° | 0.031 |

**C=C[C@@H](C#N)O/C=C/CC(C)=O**

| conformer | shape | energy above the lowest (eV) |
| --- | --- | --- |
| 1 | C1-C2-C3-C4 116°; C2-C3-O6-C7 167°; C3-O6-C7-C8 3°; C7-C8-C9-C10 125°; C8-C9-C10-C11 -175° | 0.000 |
| 2 | C1-C2-C3-C4 5°; C2-C3-O6-C7 167°; C3-O6-C7-C8 0°; C7-C8-C9-C10 -120°; C8-C9-C10-C11 74° | 0.005 |
| 3 | C1-C2-C3-C4 -127°; C2-C3-O6-C7 166°; C3-O6-C7-C8 4°; C7-C8-C9-C10 125°; C8-C9-C10-C11 -175° | 0.007 |
| 4 | C1-C2-C3-C4 4°; C2-C3-O6-C7 166°; C3-O6-C7-C8 3°; C7-C8-C9-C10 116°; C8-C9-C10-C11 -87° | 0.016 |
| 5 | C1-C2-C3-C4 3°; C2-C3-O6-C7 78°; C3-O6-C7-C8 1°; C7-C8-C9-C10 123°; C8-C9-C10-C11 -173° | 0.043 |

**C=C[C@@H](C#N)O/C=C\CC(C)=O**

| conformer | shape | energy above the lowest (eV) |
| --- | --- | --- |
| 1 | C1-C2-C3-C4 124°; C2-C3-O6-C7 172°; C3-O6-C7-C8 -125°; C7-C8-C9-C10 67°; C8-C9-C10-C11 172° | 0.000 |
| 2 | C1-C2-C3-C4 4°; C2-C3-O6-C7 166°; C3-O6-C7-C8 148°; C7-C8-C9-C10 -116°; C8-C9-C10-C11 85° | 0.002 |
| 3 | C1-C2-C3-C4 1°; C2-C3-O6-C7 -62°; C3-O6-C7-C8 162°; C7-C8-C9-C10 104°; C8-C9-C10-C11 -79° | 0.006 |
| 4 | C1-C2-C3-C4 2°; C2-C3-O6-C7 167°; C3-O6-C7-C8 -168°; C7-C8-C9-C10 139°; C8-C9-C10-C11 176° | 0.030 |
| 5 | C1-C2-C3-C4 117°; C2-C3-O6-C7 172°; C3-O6-C7-C8 155°; C7-C8-C9-C10 -107°; C8-C9-C10-C11 77° | 0.035 |

**C=C[C@@H](C#N)O/C=C/CN**

| conformer | shape | energy above the lowest (eV) |
| --- | --- | --- |
| 1 | C1-C2-C3-C4 3°; C2-C3-O6-C7 166°; C3-O6-C7-C8 3°; C7-C8-C9-N10 -115°; C8-C9-N10-H19 52° | 0.000 |
| 2 | C1-C2-C3-C4 3°; C2-C3-O6-C7 165°; C3-O6-C7-C8 3°; C7-C8-C9-N10 119°; C8-C9-N10-H19 -67° | 0.002 |
| 3 | C1-C2-C3-C4 116°; C2-C3-O6-C7 169°; C3-O6-C7-C8 1°; C7-C8-C9-N10 -115°; C8-C9-N10-H19 51° | 0.022 |
| 4 | C1-C2-C3-C4 3°; C2-C3-O6-C7 166°; C3-O6-C7-C8 3°; C7-C8-C9-N10 10°; C8-C9-N10-H19 -172° | 0.033 |
| 5 | C1-C2-C3-C4 116°; C2-C3-O6-C7 169°; C3-O6-C7-C8 2°; C7-C8-C9-N10 115°; C8-C9-N10-H19 65° | 0.035 |